Computed bond lengths and angles of CS(=O)(=O)/C=C\[C@H]1C[C@@H]1C(N)=O (gas phase, atoms numbered as in the SMILES, hydrogens last)

bond: length (Å)
C1-S2: 1.765
S2=O3: 1.439
S2=O4: 1.432
S2-C5: 1.766
C5=C6: 1.336
C6-C7: 1.483
C7-C8: 1.494
C8-C9: 1.501
C9-C10: 1.491
C10-N11: 1.358
C10=O12: 1.219
C9-C7: 1.515
C1-H13: 1.086
C1-H14: 1.089
C1-H15: 1.086
C5-H16: 1.081
C6-H17: 1.085
C7-H18: 1.084
C8-H19: 1.079
C8-H20: 1.080
C9-H21: 1.078
N11-H22: 1.006
N11-H23: 1.004

angle: value (degrees)
C1-S2-O3: 107.7
C1-S2-O4: 107.8
C1-S2-C5: 105.5
O3-S2-O4: 119.2
O3-S2-C5: 110.3
O4-S2-C5: 105.5
S2-C5-C6: 127.0
C5-C6-C7: 127.0
C6-C7-C8: 120.8
C6-C7-C9: 119.5
C8-C7-C9: 59.8
C7-C8-C9: 60.8
C8-C9-C10: 118.6
C8-C9-C7: 59.4